Reaction enthalpies from bond strengths (calculated, gas phase, 298.15 K, bond dissociation enthalpies in kJ/mol, ±1.8 kJ/mol)

CC(C)(C)Cl + bromine (BrBr) -> CC(C)(Cl)CBr + hydrogen bromide (Br): ΔH -43 kJ/mol
  broken: C-H in CC(C)(C)Cl 425, Br-Br in bromine (BrBr) 192
  formed: C-Br in CC(C)(Cl)CBr 295, H-Br in hydrogen bromide (Br) 365